Computed conformers of CCCBc1cccs1 (gas phase, atoms numbered as in the SMILES, hydrogens last, machine-learned potential, ±0.4 kJ/mol)

conformer: shape, ΔE (kJ/mol)
- 1: C1-C2-C3-B4 66°; C2-C3-B4-C5 -144°; C3-B4-C5-C6 -177°, 0.0
- 2: C1-C2-C3-B4 176°; C2-C3-B4-C5 144°; C3-B4-C5-C6 177°, 0.6
- 3: C1-C2-C3-B4 -178°; C2-C3-B4-C5 -100°; C3-B4-C5-C6 174°, 1.7
- 4: C1-C2-C3-B4 180°; C2-C3-B4-C5 180°; C3-B4-C5-C6 -180°, 1.9
- 5: C1-C2-C3-B4 -180°; C2-C3-B4-C5 180°; C3-B4-C5-C6 -1°, 3.3